## Conformers, computed (isolated molecules, atoms numbered as in the SMILES, hydrogens last, ±0.1 kcal/mol)

### Cc1cc(CCO)cc(C(=O)Cc2cc(C(=O)O)cc(Cl)c2C)c1

{"conformer": "1", "shape": "C3-C4-C5-C6 -87°; C4-C5-C6-O7 -64°; C5-C6-O7-H33 64°; C8-C9-C10-O11 159°; C9-C10-C12-C13 -52°", "relative_energy_kcal_per_mol": 0.00}
{"conformer": "2", "shape": "C3-C4-C5-C6 93°; C4-C5-C6-O7 -62°; C5-C6-O7-H33 63°; C8-C9-C10-O11 -3°; C9-C10-C12-C13 -177°", "relative_energy_kcal_per_mol": 1.55}
{"conformer": "3", "shape": "C3-C4-C5-C6 83°; C4-C5-C6-O7 -67°; C5-C6-O7-H33 174°; C8-C9-C10-O11 178°; C9-C10-C12-C13 -179°", "relative_energy_kcal_per_mol": 2.38}
{"conformer": "4", "shape": "C3-C4-C5-C6 -88°; C4-C5-C6-O7 -180°; C5-C6-O7-H33 -180°; C8-C9-C10-O11 -175°; C9-C10-C12-C13 178°", "relative_energy_kcal_per_mol": 2.52}
{"conformer": "5", "shape": "C3-C4-C5-C6 92°; C4-C5-C6-O7 -179°; C5-C6-O7-H33 -178°; C8-C9-C10-O11 5°; C9-C10-C12-C13 175°", "relative_energy_kcal_per_mol": 2.58}

### Cc1cc(CCO)ncc1C(=O)O

{"conformer": "1", "shape": "C3-C4-C5-C6 143°; C4-C5-C6-O7 71°; C5-C6-O7-H22 -54°; C9-C10-C11-O12 177°; C10-C11-O13-H24 179°; hydrogen bond O7-H···N8 2.03 Å", "relative_energy_kcal_per_mol": 0.00}
{"conformer": "2", "shape": "C3-C4-C5-C6 -144°; C4-C5-C6-O7 -71°; C5-C6-O7-H22 56°; C9-C10-C11-O12 1°; C10-C11-O13-H24 180°; hydrogen bond O7-H···N8 2.05 Å", "relative_energy_kcal_per_mol": 1.30}
{"conformer": "3", "shape": "C3-C4-C5-C6 -102°; C4-C5-C6-O7 65°; C5-C6-O7-H22 -68°; C9-C10-C11-O12 -180°; C10-C11-O13-H24 180°", "relative_energy_kcal_per_mol": 2.04}
{"conformer": "4", "shape": "C3-C4-C5-C6 -98°; C4-C5-C6-O7 -180°; C5-C6-O7-H22 68°; C9-C10-C11-O12 180°; C10-C11-O13-H24 -180°", "relative_energy_kcal_per_mol": 2.90}

### Cc1cc(CCS(C)(=O)=O)c(O)nc1F

{"conformer": "1", "shape": "C3-C4-C5-C6 107°; C4-C5-C6-S7 -64°; C5-C6-S7-C8 86°; C4-C11-O12-H27 -179°", "relative_energy_kcal_per_mol": 0.00}
{"conformer": "2", "shape": "C3-C4-C5-C6 104°; C4-C5-C6-S7 -177°; C5-C6-S7-C8 -69°; C4-C11-O12-H27 -179°", "relative_energy_kcal_per_mol": 1.18}
{"conformer": "3", "shape": "C3-C4-C5-C6 -105°; C4-C5-C6-S7 67°; C5-C6-S7-C8 166°; C4-C11-O12-H27 180°", "relative_energy_kcal_per_mol": 1.28}
{"conformer": "4", "shape": "C3-C4-C5-C6 -109°; C4-C5-C6-S7 176°; C5-C6-S7-C8 178°; C4-C11-O12-H27 178°", "relative_energy_kcal_per_mol": 1.39}

### Cc1cc(CN)c(OCC(=O)Nc2cnccn2)cn1

{"conformer": "1", "shape": "C3-C4-C5-N6 -111°; C4-C5-N6-H27 -172°; C4-C7-O8-C9 -153°; C7-O8-C9-C10 66°; O8-C9-C10-O11 -159°; hydrogen bond N12-H···N6 1.97 Å", "relative_energy_kcal_per_mol": 0.00}
{"conformer": "2", "shape": "C3-C4-C5-N6 -111°; C4-C5-N6-H27 53°; C4-C7-O8-C9 174°; C7-O8-C9-C10 78°; O8-C9-C10-O11 -166°", "relative_energy_kcal_per_mol": 3.73}
{"conformer": "3", "shape": "C3-C4-C5-N6 -111°; C4-C5-N6-H27 56°; C4-C7-O8-C9 -174°; C7-O8-C9-C10 -77°; O8-C9-C10-O11 163°", "relative_energy_kcal_per_mol": 3.77}
{"conformer": "4", "shape": "C3-C4-C5-N6 -8°; C4-C5-N6-H27 170°; C4-C7-O8-C9 -172°; C7-O8-C9-C10 -79°; O8-C9-C10-O11 165°", "relative_energy_kcal_per_mol": 4.07}
{"conformer": "5", "shape": "C3-C4-C5-N6 7°; C4-C5-N6-H27 73°; C4-C7-O8-C9 -175°; C7-O8-C9-C10 -78°; O8-C9-C10-O11 164°", "relative_energy_kcal_per_mol": 4.12}